Conformers of CC(=O)Nc1cccc2ccc(Cl)cc12, computed (isolated molecules, atoms numbered as in the SMILES, hydrogens last, machine-learned potential, ±0.1 kcal/mol):

{"conformer": "1", "shape": "C1-C2-N4-C5 179°; C2-N4-C5-C6 1°", "relative_energy_kcal_per_mol": 0.00}
{"conformer": "2", "shape": "C1-C2-N4-C5 -5°; C2-N4-C5-C6 102°", "relative_energy_kcal_per_mol": 1.18}
{"conformer": "3", "shape": "C1-C2-N4-C5 0°; C2-N4-C5-C6 -59°", "relative_energy_kcal_per_mol": 1.24}
{"conformer": "4", "shape": "C1-C2-N4-C5 -175°; C2-N4-C5-C6 115°", "relative_energy_kcal_per_mol": 1.25}